Acidities, calculated (gas phase, 298.15 K, ±0.02 eV)

C=CC(CC#N)OC(=O)CC(F)(F)F:

ion formed: atom | deprotonation enthalpy (eV)
C=CC(CC#N)OC(=O)[CH-]C(F)(F)F: C | 14.747

C=CC(CC#N)OC(=O)CC1CO1:

C=CC(CC#N)OC(=O)[CH-]C1CO1: C | 15.102

C=CC(CC#N)OC(=O)CP(C)C:

C=CC(CC#N)OC(=O)[CH-]P(C)C: C | 15.218

C=CC(CC(=O)O)OC(=O)CCOC:

C=CC(CC(=O)[O-])OC(=O)CCOC: O | 14.686
C=CC([CH-]C(=O)O)OC(=O)CCOC: C | 15.306
C=CC(CC(=O)O)OC(=O)[CH-]COC: C | 15.497